Vibrations, calculated (isolated molecules, harmonic)

O=C(O)C[C@@H](O)[C@H](O)F, C4H7FO4:

Frequencies (harmonic, cm-1): 38, 72, 92, 140, 235, 274, 331, 354, 376, 516, 530, 565, 600, 634, 678, 776, 885, 912, 948, 1016, 1069, 1117, 1164, 1179, 1217, 1275, 1313, 1331, 1351, 1393, 1416, 1452, 1462, 1479, 1823, 3063, 3084, 3113, 3133, 3754, 3766, 3841
Zero-point energy: 76.9 kcal/mol
Entropy at 298.15 K (vibrations below 60 cm^-1 counted as 60): 401.4 J/(mol K)
Rotational constants (GHz): 3.577, 0.834, 0.774

COC(=O)c1ccc2c(F)c[nH]c2c1, C10H8FNO2:

Frequencies (harmonic, cm-1): 48, 72, 128, 144, 166, 214, 236, 262, 284, 292, 351, 416, 429, 467, 531, 594, 599, 601, 614, 747, 755, 780, 788, 789, 827, 843, 914, 926, 978, 1026, 1094, 1096, 1128, 1164, 1186, 1221, 1246, 1267, 1307, 1332, 1367, 1392, 1455, 1478, 1492, 1496, 1508, 1545, 1609, 1632, 1676, 1771, 3065, 3147, 3178, 3203, 3203, 3228, 3281, 3699
Zero-point energy: 103.3 kcal/mol
Entropy at 298.15 K (vibrations below 60 cm^-1 counted as 60): 448.4 J/(mol K)
Rotational constants (GHz): 2.097, 0.348, 0.299

c1cc2n[nH]cc2nn1, C5H4N4:

Frequencies (harmonic, cm-1): 218, 250, 418, 428, 563, 609, 637, 640, 705, 771, 785, 824, 842, 940, 946, 986, 1020, 1064, 1172, 1198, 1228, 1275, 1363, 1374, 1438, 1504, 1529, 1566, 1640, 3205, 3221, 3285, 3657
Zero-point energy: 59.0 kcal/mol
Entropy at 298.15 K (vibrations below 60 cm^-1 counted as 60): 323.6 J/(mol K)
Rotational constants (GHz): 4.123, 1.729, 1.218

CC(=O)C/C=N/OC(=O)C[S@@](C)=O, C7H11NO4S:

Frequencies (harmonic, cm-1): 28, 36, 49, 65, 86, 116, 146, 160, 183, 209, 215, 254, 322, 329, 367, 390, 419, 428, 508, 533, 560, 618, 662, 696, 774, 804, 858, 886, 914, 954, 961, 977, 1002, 1021, 1058, 1096, 1120, 1153, 1188, 1233, 1262, 1288, 1311, 1346, 1365, 1409, 1441, 1452, 1469, 1470, 1481, 1490, 1691, 1778, 1804, 3031, 3049, 3071, 3099, 3102, 3135, 3148, 3156, 3164, 3164, 3182
Zero-point energy: 114.0 kcal/mol
Entropy at 298.15 K (vibrations below 60 cm^-1 counted as 60): 514.6 J/(mol K)
Rotational constants (GHz): 1.180, 0.400, 0.329

COC(=O)c1nc(CO)cs1, C6H7NO3S:

Frequencies (harmonic, cm-1): 43, 60, 99, 112, 151, 167, 223, 278, 306, 351, 388, 410, 467, 512, 596, 692, 754, 772, 790, 822, 878, 964, 989, 1006, 1082, 1135, 1169, 1185, 1217, 1226, 1348, 1350, 1370, 1429, 1475, 1498, 1505, 1509, 1514, 1564, 1774, 3015, 3069, 3114, 3152, 3188, 3253, 3803
Zero-point energy: 82.6 kcal/mol
Entropy at 298.15 K (vibrations below 60 cm^-1 counted as 60): 439.0 J/(mol K)
Rotational constants (GHz): 1.580, 0.638, 0.464

COC(=O)C/C=C/C(=O)CC(C)C, C10H16O3:

Frequencies (harmonic, cm-1): 24, 29, 37, 60, 97, 128, 139, 152, 174, 202, 226, 230, 261, 286, 320, 343, 373, 418, 445, 531, 566, 589, 626, 712, 800, 840, 863, 913, 918, 934, 965, 980, 993, 1010, 1027, 1116, 1126, 1150, 1186, 1190, 1206, 1214, 1225, 1244, 1261, 1296, 1323, 1337, 1372, 1392, 1405, 1410, 1422, 1457, 1458, 1481, 1495, 1497, 1501, 1509, 1512, 1521, 1701, 1735, 1797, 3019, 3025, 3027, 3036, 3051, 3064, 3068, 3096, 3102, 3110, 3111, 3131, 3151, 3165, 3183, 3188
Zero-point energy: 154.8 kcal/mol
Entropy at 298.15 K (vibrations below 60 cm^-1 counted as 60): 522.2 J/(mol K)
Rotational constants (GHz): 1.841, 0.256, 0.235